Tautomeric equilibria (calculated, gas phase, 298.15 K, ±0.4 kcal/mol)

tautomer A,tautomer B,ΔH (A to B) (kcal/mol),ΔG (A to B) (kcal/mol),B at equilibrium (%)
NCc1cc[nH]c(=O)n1,NCc1ccnc(O)n1,-1.7,-1.2,88
NCc1ccnc(=O)[nH]1,NCc1ccnc(O)n1,-1.6,-1.5,93
NCC=C(S)CCl,NCCC(=S)CCl,0.0,0.6,28
NCCC(S)=CCl,NCCC(=S)CCl,1.4,1.5,7
O=CC1NC(O)=C1CF,O=CC1NC(=O)C1CF,-29.2,-29.1,>99
OC=C1NC(O)=C1CF,O=CC1NC(=O)C1CF,-38.7,-38.6,>99
OC=C1N=C(O)C1CF,O=CC1NC(=O)C1CF,-23.1,-23.5,>99
O=CC1N=C(O)C1CF,O=CC1NC(=O)C1CF,-15.0,-15.2,>99
O=[N+]([O-])C1C=NN=C1,O=[N+]([O-])c1cn[nH]c1,-28.8,-28.3,>99
[O-][N+](O)=C1C=NN=C1,O=[N+]([O-])c1cn[nH]c1,-29.4,-29.1,>99
ON=C=C1NN=NS1,ON=Cc1nnns1,-40.5,-39.0,>99
ON=C=C1N=NNS1,ON=Cc1nnns1,-47.7,-46.2,>99
O=NCc1nnns1,ON=Cc1nnns1,-18.9,-18.1,>99
O=NC=C1N=NNS1,ON=Cc1nnns1,-33.2,-32.2,>99
N#CN1N=CCC1=NN,N#Cn1nccc1NN,-8.0,-7.9,>99
N#Cn1[nH]ccc1=NN,N#Cn1nccc1NN,-15.0,-15.3,>99